Bonds broken and formed (computed, gas phase, 298.15 K, bond dissociation enthalpies in kcal/mol, from a machine-learned potential, ±0.5 kcal/mol):

CC(C)n1ncnn1 + ClCl (chlorine) -> Cl (hydrogen chloride) + CC(C)(Cl)n1ncnn1
Broken: H-C in CC(C)n1ncnn1 92.3, Cl-Cl in ClCl (chlorine) 57.8
Formed: H-Cl in Cl (hydrogen chloride) 103.0, C-Cl in CC(C)(Cl)n1ncnn1 74.7
ΔH = 150.1 - 177.7 = -27.6 kcal/mol